**Geometry and vibrations of C#CC/C(=N\C[Si](C)(C)C)OC, C9H17NOSi, calculated (isolated molecules, Å, at the energy minimum)**

Frequencies (harmonic, cm-1): 22, 43, 58, 66, 100, 137, 151, 156, 164, 168, 188, 198, 210, 219, 228, 274, 292, 332, 370, 409, 455, 582, 616, 648, 654, 674, 678, 687, 708, 713, 735, 778, 816, 852, 865, 885, 886, 923, 971, 1066, 1094, 1185, 1210, 1217, 1226, 1261, 1285, 1286, 1293, 1302, 1362, 1455, 1459, 1461, 1462, 1470, 1471, 1473, 1478, 1480, 1489, 1508, 1735, 2179, 2995, 3026, 3027, 3029, 3048, 3053, 3065, 3108, 3109, 3110, 3111, 3117, 3119, 3119, 3130, 3167, 3463
Zero-point energy: 631.7 kJ/mol
Entropy at 298.15 K (vibrations below 60 cm^-1 counted as 60): 544.1 J/(mol K)
Rotational constants (GHz): 1.006, 0.552, 0.429

29
C#CC/C(=N\C[Si](C)(C)C)OC C9H17NOSi
H -1.908 -3.108 -2.160
C 2.678 0.936 0.763
H -2.365 0.010 3.904
H 2.501 1.484 -2.484
C -2.162 -2.201 -1.670
N -0.730 0.866 0.714
H 0.811 -1.753 0.737
H 2.255 -2.157 -0.195
C -0.061 1.113 -0.552
C -2.812 0.065 -0.426
H 2.181 0.881 1.733
H -1.464 1.363 3.156
C -2.456 -1.177 -1.107
C 1.308 -1.614 -0.223
H -3.827 -0.009 -0.042
H 0.678 -2.064 -0.990
H -0.652 0.845 -1.435
H 0.160 2.182 -0.620
H 2.894 1.985 0.557
H -0.820 -0.279 3.049
O -2.510 0.082 1.903
C 2.374 0.427 -2.246
H 3.629 0.406 0.837
C -1.734 0.312 3.075
C -1.895 0.379 0.737
H -2.782 0.890 -1.138
Si 1.593 0.197 -0.563
H 3.358 -0.042 -2.287
H 1.759 -0.021 -3.028